## Enthalpies of isomers, calculated (gas phase, 298.15 K)

### C5H10N2OS2 (±0.5 kcal/mol)

isomer: ΔH relative to the lowest isomer listed (kcal/mol)
CSNC(=S)NCC(C)=O: 0.0
C=C(C)NC(=S)N[S@@](C)=O: 23.4
CSC[C@@](N)(C#N)[S@](C)=O: 26.2
C=CCNC(=S)N[S@@](C)=O: 28.0
C[S@@](=O)NC(=S)NC1CC1: 33.3

### C5H5F3O3S (±0.5 kcal/mol)

COC(=O)C(=S)COC(F)(F)F: 0.0
CS(=O)(=O)CC(=C=O)C(F)(F)F: 8.9
C[S@@](=O)CC(=C=O)OC(F)(F)F: 31.5

### C10H11FO (±0.2 kcal/mol)

O[C@@H](F)/C=C/Cc1ccccc1: 0.0
O[C@@H](F)/C=C\Cc1ccccc1: 2.3

### C14H17FO3S2 (±0.3 kcal/mol)

O=S(=O)(c1ccc(F)cc1)[C@@H]1CCC[C@@H]2CSCO[C@H]21: 0.0
O=S(=O)(c1ccc(F)cc1)[C@@H]1CCC[C@@H]2CSCO[C@@H]21: 0.6
O=S(=O)(c1ccc(F)cc1)[C@@H]1CCC[C@H]2CSCO[C@H]21: 1.9
O=S(=O)(c1ccc(F)cc1)[C@@H]1CCC[C@H]2CSCO[C@@H]21: 6.9

### C9H10O4 (±0.2 kcal/mol)

C=C/C=C(\OC(C)=O)C(=O)C(C)=O: 0.0
C=C/C=C(/OC(C)=O)C(=O)C(C)=O: 1.8

### C13H19BN4O3SSi (±0.3 kcal/mol)

C[Si](C)(C)c1cccc(/N=C/N[C@@H](O)c2nnsc2B(O)O)c1: 0.0
C[Si](C)(C)c1cccc(/N=C\N[C@@H](O)c2nnsc2B(O)O)c1: 10.5

### C12H14O (±0.2 kcal/mol)

C=C[C@@H]1C[C@H]1c1ccc(OC)cc1: 0.0
C=C[C@@H]1C[C@@H]1c1ccc(OC)cc1: 0.3

### C9H12O2 (±0.5 kcal/mol)

COCOCc1ccccc1: 0.0
CC(=O)CCC=C=C[C@@H]1CO1: 46.3